**Computed reaction energies (isolated molecules, 298.15 K, ±2 kJ/mol)**

| reaction | type | heat of reaction (kJ/mol) |
| --- | --- | --- |
| C#CSc1nnno1 + OO → C#CS(=O)c1nnno1 + O | oxidation of the sulfur atom with hydrogen peroxide | -146.8 |
| C#CSc1nnno1 + [H][H] → C=CSc1nnno1 | hydrogenation of the C#C bond to C=C | -198.4 |